Geometry, computed (gas phase, Å, at the energy minimum)

24
C8H11ClN2O2
C 0.0174 0.7171 0.0240
H -1.6866 -1.4989 0.2730
C 1.1668 0.1004 0.8258
C -1.6078 0.2739 -1.7784
N 0.0077 3.1107 -0.4203
N -2.5107 0.7093 -2.3547
C 0.8848 -1.2870 1.3778
C 0.5795 1.9343 -0.7245
H 2.0186 0.0154 0.1478
O 1.4897 1.7888 -1.5215
C -0.8506 -1.6366 -0.4141
H 1.4460 0.7839 1.6275
O -1.0526 1.1484 0.8412
H -0.7991 3.1277 0.1757
H -1.1888 -2.3153 -1.1954
C 0.3464 -2.2284 0.3156
H 1.7854 -1.6897 1.8324
H -1.1478 0.5408 1.5820
C -0.4759 -0.2913 -1.0405
H 1.1579 -2.4042 -0.3971
H 0.2751 3.9188 -0.9510
Cl -0.2897 -1.2038 2.7602
H 0.3441 -0.4277 -1.7495
H 0.0904 -3.1866 0.7639
SMILES: N#C[C@@H]1CC[C@H](Cl)C[C@@]1(O)C(N)=O

24
C8H11ClN2O2
H -1.8909 1.3798 -0.9176
N 0.7844 -1.8685 2.1697
H -0.9067 -0.6026 -1.9794
H 1.4065 1.4063 -1.8366
O 0.6301 1.4436 -1.2516
Cl -3.4733 -0.3201 -0.6778
H 1.7461 0.9070 1.0187
H 2.6093 -2.4571 -1.2967
C -0.3486 1.3107 1.4040
N 1.8209 -1.9516 -0.9331
C -0.7846 -0.4583 -0.9067
C 0.8035 -0.8479 1.6245
C 0.7832 0.4135 0.8804
O 2.4726 -0.1082 -2.0592
H -2.5050 1.3681 1.4678
H -0.8554 -1.4343 -0.4222
C 1.7224 -0.6520 -1.2637
H -0.2204 1.4693 2.4740
C 0.5831 0.1793 -0.6435
H 1.3061 -2.3502 -0.1688
H -0.2510 2.2740 0.9062
H -1.8314 -0.2440 1.6581
C -1.7185 0.7004 1.1203
C -1.8824 0.4428 -0.3667
SMILES: N#C[C@@H]1CC[C@H](Cl)C[C@]1(O)C(N)=O

34
C11H15N5O3
N -0.3423 -1.6016 0.3526
C 0.4674 -2.7809 0.6329
H 1.9622 -1.6874 2.7253
N -0.1129 -3.8658 -0.1298
N 0.4412 1.2034 -0.9848
O -1.5692 4.3906 -3.9469
H 2.2297 1.2555 -2.3829
H 1.1393 -3.9743 2.3038
C 0.0563 -0.7004 2.6249
O -0.8270 0.6075 0.8678
H -0.2412 2.9663 -4.6012
H -2.6282 2.2007 -0.0833
C -0.6806 1.3016 -0.2845
H 0.3890 -4.7282 0.0316
H -0.9801 -0.8814 2.9208
C 0.5172 1.9408 -2.0766
O 1.6357 1.8747 -2.8213
H 1.4936 -2.5267 0.3295
C 0.4752 -3.1285 2.1160
H 1.0848 -0.1757 0.8031
H 0.4628 4.2780 -3.6670
H -1.3111 -1.8207 0.5690
C -0.4108 3.6247 -3.7445
N 0.9668 1.3937 3.9074
C -0.5113 2.7904 -2.4964
H -0.5363 -3.4349 2.3945
N -1.6199 2.8696 -1.7752
H -2.1612 4.1844 -3.2122
C 0.0762 -0.4533 1.1139
H -0.0643 -3.6554 -1.1181
C -1.7244 2.1334 -0.6691
C 0.5416 0.4763 3.3464
C 0.9196 -1.9297 2.9447
H 0.8620 -2.1468 4.0097
SMILES: N#C[C@@H]1CC[C@@H](N)N[C@H]1Oc1cnc(CO)c(O)n1

34
C11H15N5O3
H 0.5927 -2.4577 -3.7353
C 0.5076 0.8502 0.3005
H 0.1696 4.8855 1.9648
H -1.5228 -0.0262 -1.6618
H -2.3751 -2.6247 -0.6709
H -0.9482 3.4310 3.8894
O 0.0511 4.9420 2.9213
H -2.6598 -0.3289 -0.5406
C 1.2603 -2.0438 -1.7286
C 0.4861 2.2193 0.0450
N 0.3259 3.0855 1.0427
H 0.6084 2.5979 -0.9584
H 0.1584 -0.1579 3.7386
O 0.6673 0.0177 -0.7398
C 2.5321 -1.4367 -2.1233
H -0.8120 -1.6647 0.8127
C 0.7289 -1.4113 -0.4447
N -0.5089 -2.0053 -0.0881
N 0.3690 0.3636 1.5322
C -1.5916 -1.9883 -1.0800
O 0.0860 0.8023 3.7651
C 0.1913 2.6274 2.2801
H 0.7900 3.4673 4.1436
C -1.0744 -2.6196 -2.3669
N -2.2141 -0.7034 -1.3677
C 0.2138 -1.9605 -2.8438
H 0.0505 -0.9147 -3.1056
C 0.2210 1.2492 2.5035
N 3.5384 -0.9698 -2.4485
H 1.4505 -3.0938 -1.4985
H -0.8844 -3.6779 -2.1804
C 0.0088 3.6219 3.3947
H -1.8480 -2.5398 -3.1272
H 1.4314 -1.5358 0.3761
SMILES: N#C[C@@H]1CC[C@H](N)N[C@@H]1Oc1cnc(CO)c(O)n1

47
C17H27N3
H -1.3647 1.7675 1.5243
H -0.6190 -1.0544 3.9149
N 2.0527 -0.3326 -0.8076
N -4.1106 -0.1344 1.1474
C -1.2639 0.2302 0.0447
H 4.2982 1.1503 -1.8834
H 0.5533 -1.7505 -0.7478
H -1.8274 -0.6917 -0.1236
H 0.6181 0.8658 0.8554
H 4.2115 -1.1895 -0.1936
C 5.1933 -0.8010 -2.0929
H 2.2962 0.4936 -3.1886
H -2.2342 2.6915 -0.6207
H -2.4465 -1.5835 2.1392
H -5.7725 0.3356 -0.0080
C 0.1160 -0.0802 0.6378
H 4.9356 0.8569 -3.5094
C 3.0862 -0.2329 -3.0102
C 0.0797 -0.9333 1.9107
C 2.7667 -1.1227 -1.8001
C -4.9347 0.8513 0.4605
C 4.1444 -1.5300 -1.2252
C -4.0816 1.5563 -0.5793
C -3.0046 0.4612 1.8947
H -5.3467 1.6024 1.1533
H -3.3770 1.2270 2.5966
C -2.8845 2.2017 0.1064
C -0.8525 -0.4631 3.0280
H 2.1810 -2.0019 -2.0918
H 3.1899 -0.8536 -3.9027
H -0.2128 -1.9540 1.6390
C 6.3990 -0.4383 -1.3535
H -0.6411 0.5755 3.2942
N 7.3468 -0.1435 -0.7594
H -3.7479 0.8234 -1.3168
H -3.2514 2.9816 0.7812
H -4.6777 -0.6891 1.7757
C 0.9496 -0.7917 -0.3816
H -4.6718 2.3099 -1.1024
H -1.1109 0.6862 -0.9374
H 5.4982 -1.4459 -2.9192
H 4.2942 -2.6074 -1.2356
C -2.3337 -0.6529 2.7022
C -2.0732 1.1911 0.9229
H -2.8973 -0.7840 3.6287
H 1.0999 -0.9965 2.2960
C 4.4279 0.3997 -2.6629
SMILES: N#C[C@@H]1CC[C@H](/N=C/[C@@H]2CCC[C@@H]3NCCC[C@@H]3C2)C1